# Calculated electron affinities of radicals (gas phase, 298.15 K, ±0.5 kcal/mol)

| radical | anion | electron affinity (kcal/mol) |
| --- | --- | --- |
| CC(=O)Oc1cccc(C[NH])n1 | CC(=O)Oc1cccc(C[NH-])n1 | 29.8 |
| NCCN=C[CH]C(N)=O | NCCN=C[CH-]C(N)=O | 52.1 |
| [CH2]C(=O)Oc1cccc(CN)n1 | [CH2-]C(=O)Oc1cccc(CN)n1 | 54.9 |
| [C]#CCC=COCC(=C)OC(F)(F)F | [C-]#CCC=COCC(=C)OC(F)(F)F | 70.8 |
| [NH]C(=O)CC=NCCN | [NH-]C(=O)CC=NCCN | 73.2 |